## Computed geometry (isolated molecules, Å, at the energy minimum)

39
C16H18N4O
C -0.888 1.333 1.613
C -0.036 -4.462 3.230
C 0.745 -0.859 0.377
C 1.111 -3.751 3.480
C -0.177 2.108 0.495
H -1.978 3.213 -0.072
C -0.105 1.288 -0.800
C -0.380 1.152 -3.188
C -0.675 -3.870 2.105
H -1.041 1.998 2.464
H -1.595 -4.175 1.637
N -0.654 1.492 -4.475
C -0.049 -0.551 -4.596
H 0.675 -1.844 -1.991
C 0.122 -2.817 1.721
N -0.061 -1.914 0.670
C 1.239 2.499 0.940
H 1.723 3.097 0.167
H 1.851 1.624 1.137
H -0.899 -2.022 0.126
H 1.867 -3.872 4.234
N 1.198 -2.746 2.550
H -1.867 0.982 1.282
H -0.469 4.087 -0.396
C 0.019 -0.189 -3.220
H -0.786 2.913 -2.029
C 0.304 -0.088 -0.832
H 0.177 -1.494 -5.063
N -0.452 0.465 -5.334
C 0.355 -0.810 -2.012
H 1.903 -2.035 2.445
H -1.046 3.917 1.251
C -0.968 3.405 0.292
H 1.180 3.101 1.849
H -0.384 -5.312 3.789
H -0.315 0.484 1.974
H -0.952 2.376 -4.839
C -0.452 1.888 -2.000
O 1.761 -0.610 1.014
SMILES: CC(C)(C)c1cc2[nH]ncc2cc1C(=O)Nc1ccc[nH]1